## Computed conformers (gas phase, atoms numbered as in the SMILES, hydrogens last, from a machine-learned potential, ±0.1 kcal/mol)

### CO[C@H]1CCC[C@@H]1Br

conformer: shape, relative energy (kcal/mol)
1: C1-O2-C3-C4 164°, 0.00
2: C1-O2-C3-C4 81°, 0.32

### CO[C@H]1CCC[C@@H]1C#N

1: C1-O2-C3-C4 171°, 0.00
2: C1-O2-C3-C4 70°, 0.97
3: C1-O2-C3-C4 -50°, 3.42
4: C1-O2-C3-C4 -52°, 3.88

### CO[C@H]1CCC[C@@H]1C(=O)N=[N+]=[N-]

1: C1-O2-C3-C4 168°; C6-C7-C8-O9 -25°; C7-C8-N10-N11 176°, 0.00
2: C1-O2-C3-C4 81°; C6-C7-C8-O9 -101°; C7-C8-N10-N11 -176°, 0.62
3: C1-O2-C3-C4 78°; C6-C7-C8-O9 -26°; C7-C8-N10-N11 176°, 0.75
4: C1-O2-C3-C4 170°; C6-C7-C8-O9 134°; C7-C8-N10-N11 -178°, 0.93

### CO[C@H]1CCC[C@@H]1C(=O)O

1: C1-O2-C3-C4 169°; C6-C7-C8-O9 -25°; C7-C8-O10-H22 177°, 0.00
2: C1-O2-C3-C4 79°; C6-C7-C8-O9 -99°; C7-C8-O10-H22 -177°, 0.55
3: C1-O2-C3-C4 71°; C6-C7-C8-O9 9°; C7-C8-O10-H22 5°; hydrogen bond O10-H···O2 1.92 Å, 0.83
4: C1-O2-C3-C4 70°; C6-C7-C8-O9 -91°; C7-C8-O10-H22 -177°, 0.98
5: C1-O2-C3-C4 71°; C6-C7-C8-O9 122°; C7-C8-O10-H22 179°, 2.09

### CO[C@H]1CCC[C@@H]1C(N)=O

1: C1-O2-C3-C4 70°; C6-C7-C8-N9 180°; C7-C8-N9-H22 11°; hydrogen bond N9-H···O2 2.21 Å, 0.00
2: C1-O2-C3-C4 74°; C6-C7-C8-N9 -179°; C7-C8-N9-H22 10°; hydrogen bond N9-H···O2 2.23 Å, 0.41
3: C1-O2-C3-C4 -47°; C6-C7-C8-N9 -175°; C7-C8-N9-H22 171°; hydrogen bond N9-H···O2 2.17 Å, 2.33
4: C1-O2-C3-C4 163°; C6-C7-C8-N9 88°; C7-C8-N9-H22 -7°, 2.65
5: C1-O2-C3-C4 167°; C6-C7-C8-N9 -23°; C7-C8-N9-H22 14°, 3.38

### CO[C@H]1CCC[C@H]1C1CC1

1: C1-O2-C3-C4 81°; C6-C7-C8-C9 -156°, 0.00
2: C1-O2-C3-C4 146°; C6-C7-C8-C9 -86°, 0.91
3: C1-O2-C3-C4 80°; C6-C7-C8-C9 40°, 1.96
4: C1-O2-C3-C4 148°; C6-C7-C8-C9 -32°, 2.31